**Calculated bonds broken and formed (isolated molecules, 298.15 K, bond dissociation enthalpies in kcal/mol, machine-learned potential, ±0.5 kcal/mol)**

O=C(CBr)OCC(F)(F)F + Cl → FC(F)(F)CCl + O=C(O)CBr
Broken: C-O in O=C(CBr)OCC(F)(F)F 87.8, Cl-H in Cl 103.0
Formed: C-Cl in FC(F)(F)CCl 82.6, O-H in O=C(O)CBr 109.4
ΔH = 190.8 - 192.0 = -1.2 kcal/mol